Reaction energies (calculated, gas phase, 298.15 K, ±2 kJ/mol)

reaction                                                                                       type                                                                reaction enthalpy (kJ/mol)  Gibbs energy of reaction (kJ/mol)
CSCC(N)CCc1ccc([N+](=O)[O-])cc1 + water (O) ⇌ CSCC(N)CCc1ccccc1 + nitric acid (O[N+](=O)[O-])  reverse of the nitration of the aromatic ring with nitric acid      130                         123
CS(=O)CC(N)CCc1ccccc1 + water (O) ⇌ CSCC(N)CCc1ccccc1 + hydrogen peroxide (OO)                 reverse of the oxidation of the sulfur atom with hydrogen peroxide  221                         213
CC(N)CCc1ccccc1 + dimethyl sulfide (CSC) ⇌ CSCC(N)CCc1ccccc1 + methane (C)                     reverse of the exchange of groups with methane                      -16                         -6
CSCC(N)CCc1ccccc1Cl + hydrogen chloride (Cl) ⇌ CSCC(N)CCc1ccccc1 + chlorine (ClCl)             reverse of the chlorination of the aromatic ring                    127                         123
CSCC(N)CO + hydrogen chloride (Cl) ⇌ CSCC(N)CCl + water (O)                                    reverse of the exchange of chlorine for hydroxyl                    -21                         -23
C=C(N)CSC + hydrogen chloride (Cl) ⇌ CSCC(N)CCl                                                reverse of the loss of hydrogen chloride                            -32                         12
CSCC(N)(Cl)CCl + hydrogen chloride (Cl) ⇌ CSCC(N)CCl + chlorine (ClCl)                         reverse of the chlorination of a saturated carbon                   141                         137
chloromethane (CCl) + CSCC(C)N ⇌ CSCC(N)CCl + methane (C)                                      reverse of the exchange of groups with methane                      -20                         -14
NC(CF)CSCCl + hydrogen chloride (Cl) ⇌ CSCC(N)CF + chlorine (ClCl)                             reverse of the chlorination of a saturated carbon                   113                         109
CS(=O)CC(N)CF + water (O) ⇌ CSCC(N)CF + hydrogen peroxide (OO)                                 reverse of the oxidation of the sulfur atom with hydrogen peroxide  221                         213
CSC(Cl)C(N)CF + hydrogen chloride (Cl) ⇌ CSCC(N)CF + chlorine (ClCl)                           reverse of the chlorination of a saturated carbon                   121                         119
CC(N)CF + dimethyl sulfide (CSC) ⇌ CSCC(N)CF + methane (C)                                     reverse of the exchange of groups with methane                      -14                         -7
CC(N)CN + dimethyl sulfide (CSC) ⇌ CSCC(N)CN + methane (C)                                     reverse of the exchange of groups with methane                      -15                         -8
ethylamine (CCN) + CSCCN ⇌ CSCC(N)CN + methane (C)                                             reverse of the exchange of groups with methane                      -28                         -18
NCC(N)CSCCl + hydrogen chloride (Cl) ⇌ CSCC(N)CN + chlorine (ClCl)                             reverse of the chlorination of a saturated carbon                   113                         109
CSC(Cl)C(N)CN + hydrogen chloride (Cl) ⇌ CSCC(N)CN + chlorine (ClCl)                           reverse of the chlorination of a saturated carbon                   125                         122